# Bond lengths and angles, computed (gas phase, atoms numbered as in the SMILES, hydrogens last)

## Cc1cnn(CN(c2ncc[nH]2)[C@@H](c2nnc(C)s2)C(F)F)n1

| bond | length (Å) |
| --- | --- |
| C1-C2 | 1.488 |
| C2:C3 | 1.402 |
| C3:N4 | 1.330 |
| N4:N5 | 1.322 |
| N5-C6 | 1.459 |
| C6-N7 | 1.433 |
| N7-C8 | 1.397 |
| C8:N9 | 1.313 |
| N9:C10 | 1.379 |
| C10:C11 | 1.365 |
| C11:N12 | 1.377 |
| N7-C13 | 1.462 |
| C13-C14 | 1.504 |
| C14:N15 | 1.301 |
| N15:N16 | 1.368 |
| N16:C17 | 1.302 |
| C17-C18 | 1.490 |
| C17:S19 | 1.725 |
| C13-C20 | 1.523 |
| C20-F21 | 1.354 |
| C20-F22 | 1.358 |
| N5:N23 | 1.331 |
| N23:C2 | 1.334 |
| N12:C8 | 1.358 |
| S19:C14 | 1.726 |

| angle | value (degrees) |
| --- | --- |
| C1-C2-C3 | 130.2 |
| C1-C2-N23 | 122.2 |
| C3-C2-N23 | 107.6 |
| C2-C3-N4 | 109.1 |
| C3-N4-N5 | 103.7 |
| N4-N5-C6 | 121.7 |
| N4-N5-N23 | 115.3 |
| C6-N5-N23 | 122.6 |
| N5-C6-N7 | 114.7 |
| C6-N7-C8 | 118.5 |
| C6-N7-C13 | 116.3 |
| C8-N7-C13 | 116.6 |
| N7-C8-N9 | 124.2 |
| N7-C8-N12 | 123.4 |

## Cc1cnnc(C#C[C@@]23CCC[C@H]2[C@@H](NO)OC3)c1

| bond | length (Å) |
| --- | --- |
| C1-C2 | 1.497 |
| C2:C3 | 1.399 |
| C3:N4 | 1.329 |
| N4:N5 | 1.329 |
| N5:C6 | 1.339 |
| C6-C7 | 1.433 |
| C7#C8 | 1.209 |
| C8-C9 | 1.467 |
| C9-C10 | 1.530 |
| C10-C11 | 1.559 |
| C11-C12 | 1.561 |
| C12-C13 | 1.517 |
| C13-C14 | 1.513 |
| C14-N15 | 1.432 |
| N15-O16 | 1.426 |
| C14-O17 | 1.459 |
| O17-C18 | 1.439 |
| C6:C19 | 1.400 |
| C19:C2 | 1.377 |
| C13-C9 | 1.539 |
| C18-C9 | 1.521 |

| angle | value (degrees) |
| --- | --- |
| C1-C2-C3 | 121.6 |
| C1-C2-C19 | 122.9 |
| C3-C2-C19 | 115.5 |
| C2-C3-N4 | 124.6 |
| C3-N4-N5 | 119.8 |
| N4-N5-C6 | 118.8 |
| N5-C6-C7 | 116.7 |
| N5-C6-C19 | 123.4 |
| C7-C6-C19 | 119.9 |
| C6-C7-C8 | 175.6 |
| C7-C8-C9 | 178.5 |
| C8-C9-C10 | 109.3 |
| C8-C9-C13 | 112.5 |
| C8-C9-C18 | 109.9 |